# Calculated reaction thermochemistry (isolated molecules, 298.15 K, machine-learned potential, ±0.9 kcal/mol)

reaction	reaction enthalpy (kcal/mol)	Gibbs energy of reaction (kcal/mol)
CN(C)c1nc2ccc([N+](=O)[O-])cc2[nH]1 + 3 [H][H] = CN(C)c1nc2ccc(N)cc2[nH]1 + 2 O	-104.9	-101.7
COC(=O)c1ccc2nc(Br)[nH]c2c1 + O = CO + O=C(O)c1ccc2nc(Br)[nH]c2c1	5.0	3.7
COC(=O)c1ccc2nc(C#N)[nH]c2c1 + ClCl = N#Cc1nc2ccc(C(=O)OCCl)cc2[nH]1 + Cl	-27.8	-26.9
COC(=O)c1ccc2nc(C(=O)OC)[nH]c2c1 + C = COC(=O)c1ccc2nc(C)[nH]c2c1 + COC=O	5.0	2.0
COC(=O)c1ccc2nc(C(C)(C)C)[nH]c2c1 + C = CC(C)C + COC(=O)c1ccc2nc(C)[nH]c2c1	4.4	1.6
COC(=O)c1ccc2nc(C(C)=O)[nH]c2c1 + [H][H] = COC(=O)c1ccc2nc(C(C)O)[nH]c2c1	-12.6	-3.6
COC(=O)c1ccc2nc(C(N)=O)[nH]c2c1 + ClCl = NC(=O)c1nc2ccc(C(=O)OCCl)cc2[nH]1 + Cl	-26.8	-26.4
COC(=O)c1ccc2nc(C)[nH]c2c1 + ClCl = Cc1nc2ccc(C(=O)OCCl)cc2[nH]1 + Cl	-28.2	-27.3
COC(=O)c1ccc2nc(Cl)[nH]c2c1 + O[N+](=O)[O-] = COC(=O)c1cc2[nH]c(Cl)nc2cc1[N+](=O)[O-] + O	-23.0	-21.7
COC(=O)c1ccc2nc(N)[nH]c2c1 + ClCl = COC(=O)c1cc2[nH]c(N)nc2cc1Cl + Cl	-23.2	-22.7
COC(=O)c1ccc2nc(NC(C)=O)[nH]c2c1 + O[N+](=O)[O-] = COC(=O)c1cc2[nH]c(NC(C)=O)nc2cc1[N+](=O)[O-] + O	-24.1	-22.6
COC(=O)c1ccc2nc(S(C)(=O)=O)[nH]c2c1 + ClCl = COC(=O)c1ccc2nc(S(=O)(=O)CCl)[nH]c2c1 + Cl	-22.6	-21.8